Calculated reaction energies (isolated molecules, 298.15 K, from a machine-learned potential, ±3 kJ/mol)

reaction: type | ΔH (kJ/mol) | ΔG (kJ/mol) | log10 K
- CC(=O)C(F)(F)c1nnno1 + methylamine, CN = CN=C(C)C(F)(F)c1nnno1 + water, O: imine formation with methylamine | -25.3 | -21.3 | 3.7
- CC(=O)C(F)(F)c1nnno1 + methane, C = CC(=O)C(F)F + Cc1nnno1: exchange of groups with methane | -29.6 | -40.8 | 7.2
- CC(=O)C(F)(F)c1nnno1 + hydroxylamine, NO = CC(=NO)C(F)(F)c1nnno1 + water, O: oxime formation | -61.5 | -54.7 | 9.6
- CC(=O)C(F)(F)c1nnno1 + methanol, CO = COC(C)(O)C(F)(F)c1nnno1: addition of methanol to the carbonyl group | -68.0 | -8.5 | 1.5
- CC(=O)C(F)(F)c1nnno1 + hydrogen cyanide, C#N = CC(O)(C#N)C(F)(F)c1nnno1: addition of hydrogen cyanide to the carbonyl group | -59.4 | -7.0 | 1.2
- CC(=O)C(F)(F)c1nnno1 + chlorine, ClCl = O=C(CCl)C(F)(F)c1nnno1 + hydrogen chloride, Cl: chlorination of a saturated carbon | -89.9 | -86.0 | 15.1
- CC(=O)C(F)(F)c1nnno1 + water, O = CC(O)(O)C(F)(F)c1nnno1: hydration of the carbonyl group | -51.0 | 2.2 | -0.4
- CC(=O)C(F)(F)c1nnno1 + methane, C = ethane, CC + O=CC(F)(F)c1nnno1: exchange of groups with methane | 51.0 | 48.0 | -8.4